## Bonds broken and formed, calculated (gas phase, 298.15 K, bond dissociation enthalpies in kcal/mol, ±0.5 kcal/mol)

COCSCCO + ammonia (N) → methylamine (CN) + OCCSCO; broken C-O in COCSCCO 81.8, N-H in ammonia (N) 107.2; formed C-N in methylamine (CN) 84.2, O-H in OCCSCO 103.0; ΔH 189.0 - 187.2 = 1.8 kcal/mol

CC(CCl)[N+](=O)[O-] + hydrogen peroxide (OO) → water (O) + CC(C(O)Cl)[N+](=O)[O-]; broken H-C in CC(CCl)[N+](=O)[O-] 97.9, O-O in hydrogen peroxide (OO) 50.1; formed H-O in water (O) 118.6, C-O in CC(C(O)Cl)[N+](=O)[O-] 96.7; ΔH 148.0 - 215.3 = -67.3 kcal/mol